## Calculated bond lengths and angles of O=C(Nc1nnno1)c1nc([N+](=O)[O-])no1 (gas phase, atoms numbered as in the SMILES, hydrogens last)

bond	length (Å)
O1=C2	1.199
C2-N3	1.377
N3-C4	1.366
C4:N5	1.302
N5:N6	1.370
N6:N7	1.242
N7:O8	1.459
C2-C9	1.496
C9:N10	1.296
N10:C11	1.357
C11-N12	1.459
N12=O13	1.216
N12-O14	1.217
C11:N15	1.303
N15:O16	1.385
O8:C4	1.310
O16:C9	1.332

angle	value (degrees)
O1-C2-N3	126.9
O1-C2-C9	122.5
N3-C2-C9	110.6
C2-N3-C4	125.6
N3-C4-N5	123.2
N3-C4-O8	121.7
N5-C4-O8	115.1
C4-N5-N6	102.9
N5-N6-N7	113.3
N6-N7-O8	106.6
N7-O8-C4	102.1
C2-C9-N10	127.0
C2-C9-O16	118.6
N10-C9-O16	114.4